Calculated proton affinities (gas phase, 298.15 K, ±2 kJ/mol)

O=S(=O)(O)OC1CCCCC1:

ion formed: atom | proton affinity (kJ/mol)
- O=S(O)(=[OH+])OC1CCCCC1: O | 780
- O=S(=O)(O)[OH+]C1CCCCC1: O | 731
- O=S(=O)([OH2+])OC1CCCCC1: O | 717

C=CC(=C)C(=O)OC:

- C=CC(=C)C(=[OH+])OC: O | 844
- C=CC(=C)C(=O)[OH+]C: O | 752

O=C(OCCO)C(O)S:

- OCCOC(=[OH+])C(O)S: O | 853
- O=C(OCCO)C(O)[SH2+]: S | 813
- O=C(OCCO)C([OH2+])S: O | 811
- O=C([OH+]CCO)C(O)S: O | 776

C=C(C)C(C)OO:

- C=C(C)C(C)[OH+]O: O | 780
- C=C(C)C(C)O[OH2+]: O | 759

O=C=C(CC1CCC1)C(=O)O:

- O=C=C(CC1CCC1)C(O)=[OH+]: O | 836
- O=C(O)C(=C=[OH+])CC1CCC1: O | 664

C=Cc1cncc(C=C)c1:

- C=Cc1c[nH+]cc(C=C)c1: N | 946